**Calculated conformers (isolated molecules, atoms numbered as in the SMILES, hydrogens last, from a machine-learned potential, ±0.004 eV)**

CON1CC[C@@H](C(C)=O)C1

conformer: shape | relative energy (eV)
1: C1-O2-N3-C4 -121°; C5-C6-C7-C8 -89° | 0.000
2: C1-O2-N3-C4 -121°; C5-C6-C7-C8 -167° | 0.003
3: C1-O2-N3-C4 157°; C5-C6-C7-C8 -49° | 0.027
4: C1-O2-N3-C4 114°; C5-C6-C7-C8 -175° | 0.034

C[C@@]1(C[C@@H](O)/C=N/O)CCC[C@@H](/N=C\c2ncon2)S1

1: C1-C2-C3-C4 -60°; C2-C3-C4-O5 70°; C3-C4-O5-H27 -177°; C3-C4-C6-N7 132°; C6-N7-O8-H29 -177°; C1 on C2 equatorial; C3 on C2 axial; N13 on C12 equatorial | 0.000
2: C1-C2-C3-C4 -61°; C2-C3-C4-O5 65°; C3-C4-O5-H27 49°; C3-C4-C6-N7 123°; C6-N7-O8-H29 -179°; C1 on C2 equatorial; C3 on C2 axial; N13 on C12 equatorial | 0.079
3: C1-C2-C3-C4 66°; C2-C3-C4-O5 77°; C3-C4-O5-H27 -179°; C3-C4-C6-N7 126°; C6-N7-O8-H29 -180°; C1 on C2 equatorial; C3 on C2 axial; N13 on C12 equatorial | 0.094
4: C1-C2-C3-C4 -178°; C2-C3-C4-O5 81°; C3-C4-O5-H27 -63°; C3-C4-C6-N7 24°; C6-N7-O8-H29 178°; C1 on C2 axial; C3 on C2 equatorial; N13 on C12 axial | 0.119
5: C1-C2-C3-C4 -64°; C2-C3-C4-O5 137°; C3-C4-O5-H27 136°; C3-C4-C6-N7 -127°; C6-N7-O8-H29 -179°; C1 on C2 axial; C3 on C2 equatorial; N13 on C12 axial; hydrogen bond O5-H···N7 2.05 Å | 0.144

C[C@@]1(C[C@@H](O)/C=N/O)CCC[C@H](/N=C\c2ncon2)S1

1: C1-C2-C3-C4 64°; C2-C3-C4-O5 73°; C3-C4-O5-H27 124°; C3-C4-C6-N7 -122°; C6-N7-O8-H29 -179°; C1 on C2 equatorial; C3 on C2 axial; N13 on C12 axial; hydrogen bond O5-H···N7 2.04 Å | 0.000
2: C1-C2-C3-C4 58°; C2-C3-C4-O5 67°; C3-C4-O5-H27 128°; C3-C4-C6-N7 -125°; C6-N7-O8-H29 -180°; C1 on C2 equatorial; C3 on C2 axial; N13 on C12 axial; hydrogen bond O5-H···N7 2.04 Å | 0.001
3: C1-C2-C3-C4 66°; C2-C3-C4-O5 73°; C3-C4-O5-H27 125°; C3-C4-C6-N7 -123°; C6-N7-O8-H29 180°; C1 on C2 equatorial; C3 on C2 axial; N13 on C12 axial; hydrogen bond O5-H···N7 2.03 Å | 0.041
4: C1-C2-C3-C4 -85°; C2-C3-C4-O5 51°; C3-C4-O5-H27 -81°; C3-C4-C6-N7 10°; C6-N7-O8-H29 179°; C1 on C2 equatorial; C3 on C2 axial; N13 on C12 axial | 0.061
5: C1-C2-C3-C4 63°; C2-C3-C4-O5 167°; C3-C4-O5-H27 179°; C3-C4-C6-N7 133°; C6-N7-O8-H29 180°; C1 on C2 axial; C3 on C2 equatorial; N13 on C12 equatorial | 0.133

C[C@@]1(C[C@@H](O)/C=N\O)CCC[C@H](/N=C/c2ncon2)S1

1: C1-C2-C3-C4 -56°; C2-C3-C4-O5 157°; C3-C4-O5-H27 71°; C3-C4-C6-N7 -69°; C6-N7-O8-H29 155°; C1 on C2 equatorial; C3 on C2 axial; N13 on C12 axial; hydrogen bond O5-H···O8 1.97 Å; hydrogen bond O8-H···N16 1.90 Å | 0.000
2: C1-C2-C3-C4 -50°; C2-C3-C4-O5 -171°; C3-C4-O5-H27 59°; C3-C4-C6-N7 121°; C6-N7-O8-H29 177°; C1 on C2 equatorial; C3 on C2 axial; N13 on C12 axial; hydrogen bond O5-H···N16 2.24 Å | 0.140
3: C1-C2-C3-C4 47°; C2-C3-C4-O5 60°; C3-C4-O5-H27 177°; C3-C4-C6-N7 178°; C6-N7-O8-H29 -180°; C1 on C2 equatorial; C3 on C2 axial; N13 on C12 axial; hydrogen bond O5-H···O8 2.07 Å | 0.178
4: C1-C2-C3-C4 -54°; C2-C3-C4-O5 83°; C3-C4-O5-H27 180°; C3-C4-C6-N7 -180°; C6-N7-O8-H29 -179°; C1 on C2 axial; C3 on C2 equatorial; N13 on C12 equatorial; hydrogen bond O5-H···O8 2.06 Å | 0.233